Bond dissociation enthalpies (calculated, isolated molecules, 298.15 K, some bonds left out, from a machine-learned potential, ±2 kJ/mol)

C#CCOC(=O)C(N)O

bond,radicals formed,bond dissociation enthalpy (kJ/mol)
C-H,[C]#CCOC(=O)C(N)O + [H] (hydrogen atom),560.5
C-C,[C]#C + [CH2]OC(=O)C(N)O,507.3
O-H,C#CCOC(=O)C(N)[O] + [H] (hydrogen atom),455.3
N-H,C#CCOC(=O)C([NH])O + [H] (hydrogen atom),430.8
C-O,C#CC[O] + NC(O)[C]=O,423.6
C-C,C#CCO[C]=O + N[CH]O,370.0
C-H,C#C[CH]OC(=O)C(N)O + [H] (hydrogen atom),368.3
C-O,C#CCOC(=O)[CH]N + [OH] (hydroxyl radical),333.7
C-H,C#CCOC(=O)[C](N)O + [H] (hydrogen atom),328.5
C-N,C#CCOC(=O)[CH]O + [NH2] (amino radical),315.5

C#CCOC(=O)C(N)S

bond,radicals formed,bond dissociation enthalpy (kJ/mol)
C-H,[C]#CCOC(=O)C(N)S + [H] (hydrogen atom),559.5
C-C,[C]#C + [CH2]OC(=O)C(N)S,510.8
N-H,C#CCOC(=O)C([NH])S + [H] (hydrogen atom),424.8
C-O,C#CC[O] + NC(S)[C]=O,421.6
C-H,C#C[CH]OC(=O)C(N)S + [H] (hydrogen atom),370.5
S-H,C#CCOC(=O)C(N)[S] + [H] (hydrogen atom),369.5
C-C,C#CCO[C]=O + N[CH]S,348.2
C-H,C#CCOC(=O)[C](N)S + [H] (hydrogen atom),329.6
C-N,C#CCOC(=O)[CH]S + [NH2] (amino radical),302.1
C-S,C#CCOC(=O)[CH]N + [SH] (sulfanyl radical),232.7

C=CC(N)C(=O)OC

bond,radicals formed,bond dissociation enthalpy (kJ/mol)
C-H,[CH]=CC(N)C(=O)OC + [H] (hydrogen atom),467.7
C-H,C=[C]C(N)C(=O)OC + [H] (hydrogen atom),459.2
N-H,C=CC([NH])C(=O)OC + [H] (hydrogen atom),425.9
C-H,[CH2]OC(=O)C(N)C=C + [H] (hydrogen atom),419.1
C-O,C=CC(N)[C]=O + C[O] (methoxy radical),416.4
C-C,[CH]=C (vinyl radical) + COC(=O)[CH]N,338.1
C-C,C=C[CH]N + CO[C]=O,296.9
C-H,C=C[C](N)C(=O)OC + [H] (hydrogen atom),292.3
C-N,C=C[CH]C(=O)OC + [NH2] (amino radical),282.7